Conformers of CN[C@@]1(O[C@@H]2CC[C@H]2CN)CCNC1, calculated (gas phase, atoms numbered as in the SMILES, hydrogens last, machine-learned potential, ±0.4 kJ/mol)

conformer: shape | relative energy (kJ/mol)
- 1: C1-N2-C3-O4 -51°; N2-C3-O4-C5 -63°; C3-O4-C5-C6 -99°; C7-C8-C9-N10 59°; C8-C9-N10-H27 81° | 0.0
- 2: C1-N2-C3-O4 -50°; N2-C3-O4-C5 -57°; C3-O4-C5-C6 -78°; C7-C8-C9-N10 174°; C8-C9-N10-H27 69° | 0.3
- 3: C1-N2-C3-O4 67°; N2-C3-O4-C5 59°; C3-O4-C5-C6 -124°; C7-C8-C9-N10 55°; C8-C9-N10-H27 174° | 3.1
- 4: C1-N2-C3-O4 69°; N2-C3-O4-C5 54°; C3-O4-C5-C6 -107°; C7-C8-C9-N10 52°; C8-C9-N10-H27 -170° | 5.7
- 5: C1-N2-C3-O4 176°; N2-C3-O4-C5 -66°; C3-O4-C5-C6 -106°; C7-C8-C9-N10 -72°; C8-C9-N10-H27 179° | 9.4